Effects of one substituent (computed, gas phase, 298.15 K, from a machine-learned potential, ±2 kJ/mol)

**Bond dissociation enthalpy**

substituent,molecule,product,bond dissociation enthalpy (kJ/mol)
2-furyl,C=CCCC(=O)OC(C=C)c1ccco1,C=CCCC(=O)O[CH]c1ccco1 + [CH]=C,362.0
4-aminophenyl,C=CCCC(=O)OC(C=C)c1ccc(N)cc1,C=CCCC(=O)O[CH]c1ccc(N)cc1 + [CH]=C,369.1
carbamoyl,C=CCCC(=O)OC(C=C)C(N)=O,C=CCCC(=O)O[CH]C(N)=O + [CH]=C,394.1
chloromethyl,C=CCCC(=O)OC(C=C)CCl,C=CCCC(=O)O[CH]CCl + [CH]=C,407.3
cyanomethyl,C=CCCC(=O)OC(C=C)CC#N,C=CCCC(=O)O[CH]CC#N + [CH]=C,423.6

**Deprotonation enthalpy**

substituent,molecule,product,deprotonation enthalpy (kJ/mol)
formyl,Nc1c[nH]c2cc(C=O)ccc12,Nc1c[n-]c2cc(C=O)ccc12,1422.6
acetoxy,CC(=O)Oc1ccc2c(N)c[nH]c2c1,CC(=O)Oc1ccc2c(N)c[n-]c2c1,1444.4
fluoro,Nc1c[nH]c2cc(F)ccc12,Nc1c[n-]c2cc(F)ccc12,1455.4
cyclopropyl,Nc1c[nH]c2cc(C3CC3)ccc12,Nc1c[n-]c2cc(C3CC3)ccc12,1470.4
ethyl,CCc1ccc2c(N)c[nH]c2c1,CCc1ccc2c(N)c[n-]c2c1,1471.4

**Proton affinity**

substituent,molecule,product,proton affinity (kJ/mol)
mercapto,COS(=O)(=O)OCS,COS(=O)(=[OH+])OCS,773.4
4-(trifluoromethyl)phenyl,COS(=O)(=O)OCc1ccc(C(F)(F)F)cc1,COS(=O)(=[OH+])OCc1ccc(C(F)(F)F)cc1,782.8
cyclobutyl,COS(=O)(=O)OCC1CCC1,COS(=O)(=[OH+])OCC1CCC1,791.1
propynyl,CC#CCOS(=O)(=O)OC,CC#CCOS(=O)(=[OH+])OC,798.4
carboxy,COS(=O)(=O)OCC(=O)O,COS(=O)(=[OH+])OCC(=O)O,803.7